# Reaction thermochemistry, computed (gas phase, 298.15 K, ±2 to 5 kJ/mol)

{"reaction": "COc1ccc(C(C)OC(C)=O)cc1 + water (O) = acetic acid (CC(=O)O) + COc1ccc(C(C)O)cc1", "type": "hydrolysis of the C(=O)-O bond", "reaction_enthalpy_kj_per_mol": 15, "gibbs_energy_of_reaction_kj_per_mol": 8, "log10_k": -1.3}
{"reaction": "COc1ccc(C(C)OC(C)=O)cc1 + methane (C) = ethane (CC) + COc1ccc(COC(C)=O)cc1", "type": "exchange of groups with methane", "reaction_enthalpy_kj_per_mol": 26, "gibbs_energy_of_reaction_kj_per_mol": 21, "log10_k": -3.7}
{"reaction": "COc1ccc(C(C)OC(C)=O)cc1 + chlorine (ClCl) = COc1ccc(C(C)OC(C)=O)c(Cl)c1 + hydrogen chloride (Cl)", "type": "chlorination of the aromatic ring", "reaction_enthalpy_kj_per_mol": -122, "gibbs_energy_of_reaction_kj_per_mol": -119, "log10_k": 20.8}
{"reaction": "COc1ccc(C(C)OC(C)=O)cc1 + nitric acid (O[N+](=O)[O-]) = COc1ccc(C(C)OC(C)=O)cc1[N+](=O)[O-] + water (O)", "type": "nitration of the aromatic ring with nitric acid", "reaction_enthalpy_kj_per_mol": -105, "gibbs_energy_of_reaction_kj_per_mol": -99, "log10_k": 17.3}
{"reaction": "O=C(O)N1CCCNC1 + chlorine (ClCl) = O=C(O)N1CCCNC1Cl + hydrogen chloride (Cl)", "type": "chlorination of a saturated carbon", "reaction_enthalpy_kj_per_mol": -145, "gibbs_energy_of_reaction_kj_per_mol": -143, "log10_k": 25.0}
{"reaction": "O=C(O)N1CCCNC1 + methylamine (CN) = CNC(=O)N1CCCNC1 + water (O)", "type": "condensation of the acid with methylamine", "reaction_enthalpy_kj_per_mol": -8, "gibbs_energy_of_reaction_kj_per_mol": -5, "log10_k": 0.9}
{"reaction": "O=C(O)N1CCCNC1 + chlorine (ClCl) = O=C(O)N1CCC(Cl)NC1 + hydrogen chloride (Cl)", "type": "chlorination of a saturated carbon", "reaction_enthalpy_kj_per_mol": -131, "gibbs_energy_of_reaction_kj_per_mol": -128, "log10_k": 22.5}
{"reaction": "O=C(O)N1CCCNC1 + methanol (CO) = COC(=O)N1CCCNC1 + water (O)", "type": "esterification with methanol", "reaction_enthalpy_kj_per_mol": -17, "gibbs_energy_of_reaction_kj_per_mol": -12, "log10_k": 2.1}
{"reaction": "C=CCC(=O)OCOC + water (O) = COCOC(=O)CCCO", "type": "addition of water to the C=C bond", "reaction_enthalpy_kj_per_mol": -43, "gibbs_energy_of_reaction_kj_per_mol": 5, "log10_k": -0.9}
{"reaction": "C=CCC(=O)OCOC + chlorine (ClCl) = C=CCC(=O)OCOCCl + hydrogen chloride (Cl)", "type": "chlorination of a saturated carbon", "reaction_enthalpy_kj_per_mol": -129, "gibbs_energy_of_reaction_kj_per_mol": -125, "log10_k": 21.9}
{"reaction": "C=CCC(=O)OCOC + methane (C) = propene (C=CC) + COCOC(C)=O", "type": "exchange of groups with methane", "reaction_enthalpy_kj_per_mol": 7, "gibbs_energy_of_reaction_kj_per_mol": -5, "log10_k": 0.8}
{"reaction": "C=CCC(=O)OCOC + hydrogen bromide (Br) = COCOC(=O)CC(C)Br", "type": "addition of hydrogen bromide to the C=C bond", "reaction_enthalpy_kj_per_mol": -83, "gibbs_energy_of_reaction_kj_per_mol": -37, "log10_k": 6.5}
{"reaction": "CS(=O)CCO[N+](=O)[O-] + water (O) = CS(=O)CCO + nitric acid (O[N+](=O)[O-])", "type": "hydrolysis of the nitrate", "reaction_enthalpy_kj_per_mol": 10, "gibbs_energy_of_reaction_kj_per_mol": 5, "log10_k": -0.9}
{"reaction": "CS(=O)CCO[N+](=O)[O-] + chlorine (ClCl) = CS(=O)CC(Cl)O[N+](=O)[O-] + hydrogen chloride (Cl)", "type": "chlorination of a saturated carbon", "reaction_enthalpy_kj_per_mol": -119, "gibbs_energy_of_reaction_kj_per_mol": -118, "log10_k": 20.6}
{"reaction": "CS(=O)CCO[N+](=O)[O-] + methane (C) = ethyl nitrate (CCO[N+](=O)[O-]) + dimethyl sulfoxide (CS(C)=O)", "type": "exchange of groups with methane", "reaction_enthalpy_kj_per_mol": 5, "gibbs_energy_of_reaction_kj_per_mol": -6, "log10_k": 1.0}
{"reaction": "CS(=O)CCO[N+](=O)[O-] + chlorine (ClCl) = O=[N+]([O-])OCCS(=O)CCl + hydrogen chloride (Cl)", "type": "chlorination of a saturated carbon", "reaction_enthalpy_kj_per_mol": -104, "gibbs_energy_of_reaction_kj_per_mol": -101, "log10_k": 17.8}
{"reaction": "CC(=O)Nc1cccc(CCCN)c1 + water (O) = acetic acid (CC(=O)O) + NCCCc1cccc(N)c1", "type": "hydrolysis of the C(=O)-N bond", "reaction_enthalpy_kj_per_mol": 8, "gibbs_energy_of_reaction_kj_per_mol": 1, "log10_k": -0.1}
{"reaction": "CC(=O)Nc1cccc(CCCN)c1 + chlorine (ClCl) = CC(=O)Nc1cccc(CCC(N)Cl)c1 + hydrogen chloride (Cl)", "type": "chlorination of a saturated carbon", "reaction_enthalpy_kj_per_mol": -148, "gibbs_energy_of_reaction_kj_per_mol": -147, "log10_k": 25.7}
{"reaction": "CC(=O)Nc1cccc(CCCN)c1 + nitric acid (O[N+](=O)[O-]) = CC(=O)Nc1ccc([N+](=O)[O-])c(CCCN)c1 + water (O)", "type": "nitration of the aromatic ring with nitric acid", "reaction_enthalpy_kj_per_mol": -117, "gibbs_energy_of_reaction_kj_per_mol": -113, "log10_k": 19.8}
{"reaction": "CC(=O)Nc1cccc(CCCN)c1 + chlorine (ClCl) = NCCCc1cccc(NC(=O)CCl)c1 + hydrogen chloride (Cl)", "type": "chlorination of a saturated carbon", "reaction_enthalpy_kj_per_mol": -112, "gibbs_energy_of_reaction_kj_per_mol": -108, "log10_k": 19.0}
{"reaction": "OCC1CCCC1c1ccccc1 = C=C1CCCC1c1ccccc1 + water (O)", "type": "loss of water", "reaction_enthalpy_kj_per_mol": 29, "gibbs_energy_of_reaction_kj_per_mol": -17, "log10_k": 2.9}
{"reaction": "OCC1CCCC1c1ccccc1 + nitric acid (O[N+](=O)[O-]) = O=[N+]([O-])c1ccccc1C1CCCC1CO + water (O)", "type": "nitration of the aromatic ring with nitric acid", "reaction_enthalpy_kj_per_mol": -120, "gibbs_energy_of_reaction_kj_per_mol": -110, "log10_k": 19.3}
{"reaction": "OCC1CCCC1c1ccccc1 + chlorine (ClCl) = OCC1CCCC1c1ccc(Cl)cc1 + hydrogen chloride (Cl)", "type": "chlorination of the aromatic ring", "reaction_enthalpy_kj_per_mol": -122, "gibbs_energy_of_reaction_kj_per_mol": -120, "log10_k": 21.1}
{"reaction": "OCC1CCCC1c1ccccc1 + chlorine (ClCl) = OCC1CCCC1(Cl)c1ccccc1 + hydrogen chloride (Cl)", "type": "chlorination of a saturated carbon", "reaction_enthalpy_kj_per_mol": -126, "gibbs_energy_of_reaction_kj_per_mol": -121, "log10_k": 21.2}
{"reaction": "CNc1ccc(NC)c(C(N=Cc2ncncc2C=O)=NO)c1 + chlorine (ClCl) = CNc1ccc(NCCl)c(C(N=Cc2ncncc2C=O)=NO)c1 + hydrogen chloride (Cl)", "type": "chlorination of a saturated carbon", "reaction_enthalpy_kj_per_mol": -126, "gibbs_energy_of_reaction_kj_per_mol": -121, "log10_k": 21.2}
{"reaction": "CNc1ccc(NC)c(C(N=Cc2ncncc2C=O)=NO)c1 + hydrogen ([H][H]) = CNc1ccc(NC)c(C(=NO)NCc2ncncc2C=O)c1", "type": "hydrogenation of the C=N bond", "reaction_enthalpy_kj_per_mol": -112, "gibbs_energy_of_reaction_kj_per_mol": -71, "log10_k": 12.5}
{"reaction": "CNc1ccc(NC)c(C(N=Cc2ncncc2C=O)=NO)c1 + hydrogen ([H][H]) = CNc1ccc(NC)c(C(N=Cc2ncncc2CO)=NO)c1", "type": "hydrogenation of the C=O bond", "reaction_enthalpy_kj_per_mol": -84, "gibbs_energy_of_reaction_kj_per_mol": -45, "log10_k": 7.9}
{"reaction": "CNc1ccc(NC)c(C(N=Cc2ncncc2C=O)=NO)c1 + hydrogen ([H][H]) = CNc1ccc(NC)c(C(N=Cc2ncncc2C=O)NO)c1", "type": "hydrogenation of the C=N bond", "reaction_enthalpy_kj_per_mol": -39, "gibbs_energy_of_reaction_kj_per_mol": -3, "log10_k": 0.5}
{"reaction": "CC(=O)c1cccc(C(=O)OCS(C)(=O)=O)c1 + hydrogen ([H][H]) = CC(O)c1cccc(C(=O)OCS(C)(=O)=O)c1", "type": "hydrogenation of the C=O bond", "reaction_enthalpy_kj_per_mol": -53, "gibbs_energy_of_reaction_kj_per_mol": -16, "log10_k": 2.7}
{"reaction": "CC(=O)c1cccc(C(=O)OCS(C)(=O)=O)c1 + methanol (CO) = COC(C)(O)c1cccc(C(=O)OCS(C)(=O)=O)c1", "type": "addition of methanol to the carbonyl group", "reaction_enthalpy_kj_per_mol": -31, "gibbs_energy_of_reaction_kj_per_mol": 25, "log10_k": -4.4}
{"reaction": "CC(=O)c1cccc(C(=O)OCS(C)(=O)=O)c1 + methylamine (CN) = CN=C(C)c1cccc(C(=O)OCS(C)(=O)=O)c1 + water (O)", "type": "imine formation with methylamine", "reaction_enthalpy_kj_per_mol": -2, "gibbs_energy_of_reaction_kj_per_mol": 3, "log10_k": -0.5}
{"reaction": "CC(=O)c1cccc(C(=O)OCS(C)(=O)=O)c1 + nitric acid (O[N+](=O)[O-]) = CC(=O)c1ccc([N+](=O)[O-])c(C(=O)OCS(C)(=O)=O)c1 + water (O)", "type": "nitration of the aromatic ring with nitric acid", "reaction_enthalpy_kj_per_mol": -96, "gibbs_energy_of_reaction_kj_per_mol": -88, "log10_k": 15.4}
{"reaction": "CC(=O)C=CP + hydrogen chloride (Cl) = CC(=O)C(Cl)CP", "type": "addition of hydrogen chloride to the C=C bond", "reaction_enthalpy_kj_per_mol": -50, "gibbs_energy_of_reaction_kj_per_mol": -7, "log10_k": 1.2}
{"reaction": "CC(=O)C=CP + bromine (BrBr) = CC(=O)C(Br)C(P)Br", "type": "addition of bromine to the C=C bond", "reaction_enthalpy_kj_per_mol": -98, "gibbs_energy_of_reaction_kj_per_mol": -51, "log10_k": 8.9}
{"reaction": "CC(=O)C=CP + hydrogen bromide (Br) = CC(=O)CC(P)Br", "type": "addition of hydrogen bromide to the C=C bond", "reaction_enthalpy_kj_per_mol": -57, "gibbs_energy_of_reaction_kj_per_mol": -14, "log10_k": 2.4}
{"reaction": "CC(C)CN(C)C(=O)CF + methane (C) = isobutane (CC(C)C) + CN(C)C(=O)CF", "type": "exchange of groups with methane", "reaction_enthalpy_kj_per_mol": 20, "gibbs_energy_of_reaction_kj_per_mol": 10, "log10_k": -1.8}
{"reaction": "CC(C)CN(C)C(=O)CF + chlorine (ClCl) = CC(CCl)CN(C)C(=O)CF + hydrogen chloride (Cl)", "type": "chlorination of a saturated carbon", "reaction_enthalpy_kj_per_mol": -121, "gibbs_energy_of_reaction_kj_per_mol": -118, "log10_k": 20.7}
{"reaction": "CC(C)CN(C)C(=O)CF + chlorine (ClCl) = CC(C)CN(C)C(=O)C(F)Cl + hydrogen chloride (Cl)", "type": "chlorination of a saturated carbon", "reaction_enthalpy_kj_per_mol": -122, "gibbs_energy_of_reaction_kj_per_mol": -119, "log10_k": 20.8}
{"reaction": "CC(C)CN(C)C(=O)CF + water (O) = CNCC(C)C + O=C(O)CF", "type": "hydrolysis of the C(=O)-N bond", "reaction_enthalpy_kj_per_mol": 32, "gibbs_energy_of_reaction_kj_per_mol": 24, "log10_k": -4.2}